Computed electron affinities of radicals (gas phase, 298.15 K, ±2 kJ/mol)

| radical | anion | electron affinity (kJ/mol) |
| --- | --- | --- |
| [CH2]C(=O)OCNCC=C | C=CCNCOC([CH2-])=O | 190.8 |